Computed positions (Å), relaxed molecules. Atoms in the order of the SMILES, hydrogens last

C[S@](=O)[C@H](O)C(=O)CC(F)(F)F:

{"atoms": ["C", "S", "O", "C", "O", "C", "O", "C", "C", "F", "F", "F", "H", "H", "H", "H", "H", "H", "H"],
 "positions": [[0.41, -1.26, -2.7], [1.18, -0.13, -1.53], [1.95, -0.96, -0.58], [-0.43, 0.31, -0.7], [-1.22, 0.98, -1.62], [-0.12, 1.18, 0.5], [-0.38, 2.36, 0.43], [0.53, 0.56, 1.71], [-0.49, -0.1, 2.61], [-1.44, 0.75, 3.0], [-1.11, -1.12, 2.0], [0.1, -0.58, 3.7], [-0.01, -2.09, -2.13], [1.2, -1.61, -3.36], [-0.35, -0.72, -3.26], [-0.88, -0.64, -0.4], [-1.2, 1.91, -1.35], [1.01, 1.35, 2.28], [1.25, -0.19, 1.4]]}

C/C=C/Cc1ccccc1:

{"atoms": ["C", "C", "C", "C", "C", "C", "C", "C", "C", "C", "H", "H", "H", "H", "H", "H", "H", "H", "H", "H", "H", "H"],
 "positions": [[-1.5, -1.67, -3.08], [-0.93, -0.46, -2.43], [-1.17, -0.09, -1.17], [-0.57, 1.13, -0.52], [0.25, 0.77, 0.7], [-0.04, 1.31, 1.95], [0.72, 0.98, 3.06], [1.78, 0.09, 2.94], [2.08, -0.45, 1.7], [1.32, -0.12, 0.59], [-2.14, -2.23, -2.39], [-0.72, -2.34, -3.43], [-2.11, -1.4, -3.95], [-0.26, 0.16, -3.04], [-1.82, -0.7, -0.56], [-1.37, 1.81, -0.22], [0.05, 1.66, -1.25], [-0.87, 2.0, 2.05], [0.48, 1.4, 4.03], [2.37, -0.17, 3.81], [2.91, -1.14, 1.59], [1.55, -0.55, -0.38]]}